Computed positions (Å), relaxed molecules. Atoms in the order of the SMILES, hydrogens last

# CC(=O)C/C=C(/B(O)O)C1CC1

atom  x (Å)   y (Å)   z (Å)
C1    2.324   0.709   2.490
C2    1.942   -0.332  1.471
O3    1.707   -1.480  1.778
C4    1.838   0.135   0.026
C5    0.576   0.937   -0.136
C6    -0.645  0.418   -0.359
B7    -1.880  1.381   -0.357
O8    -3.165  0.923   -0.417
O9    -1.682  2.727   -0.263
C10   -0.852  -1.057  -0.503
C11   -1.734  -1.609  -1.601
C12   -0.246  -1.819  -1.648
H13   1.705   1.599   2.372
H14   2.219   0.308   3.493
H15   3.359   1.010   2.322
H16   2.705   0.751   -0.217
H17   1.826   -0.751  -0.602
H18   0.653   2.011   -0.007
H19   -3.192  -0.032  -0.494
H20   -2.515  3.203   -0.249
H21   -0.880  -1.606  0.430
H22   -2.144  -0.908  -2.315
H23   -2.360  -2.462  -1.382
H24   0.138   -2.807  -1.450
H25   0.302   -1.248  -2.384

Double bonds: C2=O3, C5=C6

Angles: C1–C2–O3 122°, C1–C2–C4 117°, O3–C2–C4 121°, C2–C4–C5 109°, C4–C5–C6 125°, C5–C6–B7 119°, C5–C6–C10 121°, B7–C6–C10 120°, C6–B7–O8 122°, C6–B7–O9 120°, O8–B7–O9 118°, C6–C10–C11 121°, C6–C10–C12 121°, C11–C10–C12 60°, C10–C11–C12 60°, C10–C12–C11 60°

C5=C6 Z: C4 and C10 on the same side

# COC(=O)Cc1ccncc1

atom  x (Å)   y (Å)   z (Å)
C1    3.151   -0.198  -1.056
O2    1.904   -0.834  -0.747
C3    1.494   -0.661  0.518
O4    2.118   -0.055  1.349
C5    0.137   -1.284  0.743
C6    -0.936  -0.281  0.400
C7    -1.247  0.757   1.273
C8    -2.221  1.676   0.905
N9    -2.891  1.629   -0.249
C10   -2.583  0.631   -1.079
C11   -1.624  -0.337  -0.806
H12   3.077   0.873   -0.889
H13   3.334   -0.413  -2.102
H14   3.943   -0.603  -0.434
H15   0.034   -2.172  0.126
H16   0.074   -1.557  1.794
H17   -0.733  0.853   2.220
H18   -2.478  2.489   1.572
H19   -3.131  0.604   -2.013
H20   -1.420  -1.118  -1.525

Double bond: C3=O4
Aromatic bonds: C6:C7, C6:C11, C7:C8, C8:N9, N9:C10, C10:C11

Angles: C1–O2–C3 114°, O2–C3–O4 124°, O2–C3–C5 111°, O4–C3–C5 125°, C3–C5–C6 109°, C5–C6–C7 121°, C5–C6–C11 122°, C7–C6–C11 118°, C6–C7–C8 119°, C7–C8–N9 124°, C8–N9–C10 117°, N9–C10–C11 124°, C6–C11–C10 119°

# CC#C/C=C\C#N

atom  x (Å)   y (Å)   z (Å)
C1    0.985   1.856   -1.542
C2    0.697   0.632   -0.806
C3    0.445   -0.377  -0.192
C4    0.147   -1.562  0.526
C5    -0.882  -1.683  1.386
C6    -1.779  -0.607  1.660
N7    -2.519  0.251   1.897
H8    0.267   2.632   -1.283
H9    1.984   2.217   -1.307
H10   0.929   1.677   -2.614
H11   0.786   -2.420  0.370
H12   -1.060  -2.613  1.904

Double bond: C4=C5
Triple bonds: C2#C3, C6#N7

Angles: C1–C2–C3 179°, C2–C3–C4 180°, C3–C4–C5 124°, C4–C5–C6 122°, C5–C6–N7 179°

C4=C5 Z: C3 and C6 on the same side